Bond dissociation enthalpy by substituent (calculated, isolated molecules, 298.15 K, machine-learned potential, ±2 kJ/mol):

| substituent | molecule | product | bond dissociation enthalpy (kJ/mol) |
| --- | --- | --- | --- |
| vinyl | C=CCC(O)CC(C)C | C=C[CH]C(O)CC(C)C + [H] | 367 |
| phenyl | CC(C)CC(O)Cc1ccccc1 | CC(C)CC(O)[CH]c1ccccc1 + [H] | 378 |
| formyl | CC(C)CC(O)CC=O | CC(C)CC(O)[CH]C=O + [H] | 388 |
| acetamido | CC(=O)NCC(O)CC(C)C | CC(=O)N[CH]C(O)CC(C)C + [H] | 394 |
| hydroxy | CC(C)CC(O)CO | CC(C)CC(O)[CH]O + [H] | 397 |
| cyano | CC(C)CC(O)CC#N | CC(C)CC(O)[CH]C#N + [H] | 398 |
| carbamoyl | CC(C)CC(O)CC(N)=O | CC(C)CC(O)[CH]C(N)=O + [H] | 400 |
| methylthio | CSCC(O)CC(C)C | CS[CH]C(O)CC(C)C + [H] | 400 |
| methoxy | COCC(O)CC(C)C | CO[CH]C(O)CC(C)C + [H] | 403 |
| tert-butyl | CC(C)CC(O)CC(C)(C)C | CC(C)CC(O)[CH]C(C)(C)C + [H] | 412 |
| cyclopropyl | CC(C)CC(O)CC1CC1 | CC(C)CC(O)[CH]C1CC1 + [H] | 412 |
| nitro | CC(C)CC(O)C[N+](=O)[O-] | CC(C)CC(O)[CH][N+](=O)[O-] + [H] | 413 |
| methyl | CCC(O)CC(C)C | C[CH]C(O)CC(C)C + [H] | 414 |
| ethyl | CCCC(O)CC(C)C | CC[CH]C(O)CC(C)C + [H] | 416 |
| benzyl | CC(C)CC(O)CCc1ccccc1 | CC(C)CC(O)[CH]Cc1ccccc1 + [H] | 416 |
| acetoxy | CC(=O)OCC(O)CC(C)C | CC(=O)O[CH]C(O)CC(C)C + [H] | 418 |
| isopropyl | CC(C)CC(O)CC(C)C | CC(C)[CH]C(O)CC(C)C + [H] | 418 |
| bromo | CC(C)CC(O)CBr | CC(C)CC(O)[CH]Br + [H] | 418 |
| H | CC(C)CC(C)O | [CH2]C(O)CC(C)C + [H] | 427 |
| trifluoromethyl | CC(C)CC(O)CC(F)(F)F | CC(C)CC(O)[CH]C(F)(F)F + [H] | 429 |

| substituent | molecule | product | bond dissociation enthalpy (kJ/mol) |
| --- | --- | --- | --- |
| dimethylamino | CN(C)c1cccc(C(=O)CC=O)c1 | CN(C)c1[c]ccc(C(=O)CC=O)c1 + [H] | 466 |
| cyclopropyl | O=CCC(=O)c1cccc(C2CC2)c1 | O=CCC(=O)c1cc[c]c(C2CC2)c1 + [H] | 470 |
| carbamoyl | NC(=O)c1cccc(C(=O)CC=O)c1 | NC(=O)c1[c]ccc(C(=O)CC=O)c1 + [H] | 470 |
| phenyl | O=CCC(=O)c1cccc(-c2ccccc2)c1 | O=CCC(=O)c1cc[c]c(-c2ccccc2)c1 + [H] | 471 |
| methyl | Cc1cccc(C(=O)CC=O)c1 | Cc1[c]ccc(C(=O)CC=O)c1 + [H] | 471 |
| acetyl | CC(=O)c1cccc(C(=O)CC=O)c1 | CC(=O)c1[c]ccc(C(=O)CC=O)c1 + [H] | 471 |
| benzyl | O=CCC(=O)c1cccc(Cc2ccccc2)c1 | O=CCC(=O)c1cc[c]c(Cc2ccccc2)c1 + [H] | 471 |
| ethyl | CCc1cccc(C(=O)CC=O)c1 | CCc1[c]ccc(C(=O)CC=O)c1 + [H] | 471 |
| acetamido | CC(=O)Nc1cccc(C(=O)CC=O)c1 | CC(=O)Nc1[c]ccc(C(=O)CC=O)c1 + [H] | 474 |
| amino | Nc1cccc(C(=O)CC=O)c1 | Nc1[c]ccc(C(=O)CC=O)c1 + [H] | 474 |
| methylthio | CSc1cccc(C(=O)CC=O)c1 | CSc1[c]ccc(C(=O)CC=O)c1 + [H] | 475 |
| methoxy | COc1cccc(C(=O)CC=O)c1 | COc1[c]ccc(C(=O)CC=O)c1 + [H] | 475 |
| formyl | O=CCC(=O)c1cccc(C=O)c1 | O=CCC(=O)c1cc[c]c(C=O)c1 + [H] | 476 |
| methoxycarbonyl | COC(=O)c1cccc(C(=O)CC=O)c1 | COC(=O)c1[c]ccc(C(=O)CC=O)c1 + [H] | 477 |
| acetoxy | CC(=O)Oc1cccc(C(=O)CC=O)c1 | CC(=O)Oc1[c]ccc(C(=O)CC=O)c1 + [H] | 477 |
| bromo | O=CCC(=O)c1cccc(Br)c1 | O=CCC(=O)c1cc[c]c(Br)c1 + [H] | 478 |
| chloro | O=CCC(=O)c1cccc(Cl)c1 | O=CCC(=O)c1cc[c]c(Cl)c1 + [H] | 480 |
| cyano | N#Cc1cccc(C(=O)CC=O)c1 | N#Cc1[c]ccc(C(=O)CC=O)c1 + [H] | 480 |
| fluoro | O=CCC(=O)c1cccc(F)c1 | O=CCC(=O)c1cc[c]c(F)c1 + [H] | 483 |
| nitro | O=CCC(=O)c1cccc([N+](=O)[O-])c1 | O=CCC(=O)c1cc[c]c([N+](=O)[O-])c1 + [H] | 484 |

| substituent | molecule | product | bond dissociation enthalpy (kJ/mol) |
| --- | --- | --- | --- |
| fluoro | O=C(OCF)C(O)S | O=[C]C(O)S + [O]CF | 397 |
| methylthio | CSCOC(=O)C(O)S | CSC[O] + O=[C]C(O)S | 410 |
| nitro | O=C(OC[N+](=O)[O-])C(O)S | O=[C]C(O)S + [O]C[N+](=O)[O-] | 413 |
| hydroxy | O=C(OCO)C(O)S | O=[C]C(O)S + [O]CO | 418 |
| trifluoromethyl | O=C(OCC(F)(F)F)C(O)S | O=[C]C(O)S + [O]CC(F)(F)F | 419 |
| mercapto | O=C(OCS)C(O)S | O=[C]C(O)S + [O]CS | 419 |
| acetyl | CC(=O)COC(=O)C(O)S | CC(=O)C[O] + O=[C]C(O)S | 420 |
| carbamoyl | NC(=O)COC(=O)C(O)S | NC(=O)C[O] + O=[C]C(O)S | 420 |
| hydroxymethyl | O=C(OCCO)C(O)S | O=[C]C(O)S + [O]CCO | 422 |
| formyl | O=CCOC(=O)C(O)S | [O]CC=O + O=[C]C(O)S | 422 |
| aminomethyl | NCCOC(=O)C(O)S | NCC[O] + O=[C]C(O)S | 424 |
| acetamido | CC(=O)NCOC(=O)C(O)S | CC(=O)NC[O] + O=[C]C(O)S | 424 |
| tert-butyl | CC(C)(C)COC(=O)C(O)S | CC(C)(C)C[O] + O=[C]C(O)S | 424 |
| vinyl | C=CCOC(=O)C(O)S | C=CC[O] + O=[C]C(O)S | 424 |
| H | COC(=O)C(O)S | C[O] + O=[C]C(O)S | 425 |
| dimethylamino | CN(C)COC(=O)C(O)S | CN(C)C[O] + O=[C]C(O)S | 425 |
| cyclopropyl | O=C(OCC1CC1)C(O)S | O=[C]C(O)S + [O]CC1CC1 | 426 |
| methyl | CCOC(=O)C(O)S | CC[O] + O=[C]C(O)S | 426 |
| carboxy | O=C(O)COC(=O)C(O)S | [O]CC(=O)O + O=[C]C(O)S | 427 |
| ethyl | CCCOC(=O)C(O)S | CCC[O] + O=[C]C(O)S | 427 |